Computed reaction thermochemistry (gas phase, 298.15 K, ±0.6 kcal/mol)

reaction: ΔH (kcal/mol)
CC(C)C1COC(S)C1 + chlorine, ClCl → CC(C)C1COC(S)(Cl)C1 + hydrogen chloride, Cl: -31.0
vinylcyclopropane, C=CC1CC1 + hydrogen, [H][H] → C=CCCC: -36.3
CS(=O)(=O)OCC(=O)O + water, O → CS(=O)(=O)O + O=C(O)CO: 1.3